# Interaction energies, calculated (gas phase, molecules kept rigid in the shapes that they have in contact, zero with the same shapes far apart, ±0.4 kJ/mol)

## guanidinium, NC(N)=[NH2+] and benzene, c1ccccc1, H···C

| distance (Å) | interaction energy (kJ/mol) |
| --- | --- |
| 1.93 | -38 |
| 2.13 | -56 |
| 2.33 | -61 |
| 2.53 | -58 |
| 2.73 | -53 |
| 3.03 | -43 |
| 3.33 | -35 |
| 3.83 | -25 |
| 4.33 | -18 |
| 5.33 | -10 |
| 6.33 | -6 |
| 8.33 | -3 |

## C=CCC(F)F and acetone, CC(C)=O, F···C

| distance (Å) | interaction energy (kJ/mol) |
| --- | --- |
| 2.57 | -10 |
| 2.77 | -18 |
| 2.97 | -20 |
| 3.17 | -19 |
| 3.37 | -17 |
| 3.67 | -13 |
| 3.97 | -10 |
| 4.47 | -7 |
| 4.97 | -4 |
| 5.97 | -2 |
| 6.97 | -1 |
| 8.97 | -1 |